**Geometry (calculated, gas phase, Å, at the energy minimum)**

19
C6H7N5O
C -2.643 -1.401 -0.464
H -2.251 -1.962 -2.520
H 2.630 1.300 -0.230
N -2.270 -0.780 0.676
H -0.099 0.706 2.167
O 0.698 1.142 2.508
N -1.124 -0.130 0.737
C 1.778 0.776 1.690
H 2.663 1.237 2.125
H -3.600 -1.896 -0.393
N 1.214 0.172 -1.857
C -1.906 -1.440 -1.640
C -0.386 -0.131 -0.373
H 1.249 2.294 0.272
N 0.323 -0.543 -2.467
C 1.659 1.285 0.260
N 0.826 0.441 -0.590
H 1.939 -0.308 1.680
C -0.702 -0.760 -1.581

Structure: OCCn1nnc2ccnnc21

16
C5H7BO3
H -0.516 -2.370 1.886
C -1.107 2.321 -1.539
H -2.048 -1.574 1.219
O 2.187 -0.566 -0.418
H -2.176 2.058 -1.634
B 1.361 -0.918 0.609
H 2.857 -1.615 1.611
C -0.966 -1.614 1.259
H 0.746 1.624 -0.632
H 1.725 -0.220 -1.182
C -0.299 1.373 -0.769
O -0.668 3.329 -2.049
C -0.203 -0.747 0.567
O 1.910 -1.497 1.708
C -0.867 0.275 -0.239
H -1.935 0.142 -0.397

Structure: C=C(/C=C/C=O)B(O)O

47
C15H23N5O3S
H 0.724 -1.175 -0.076
N 2.787 -0.036 3.125
H 0.653 0.502 -2.567
H -3.136 -3.738 1.612
C -3.392 -3.772 0.564
C -4.184 -4.743 -0.005
H -1.930 -0.944 -1.597
H 2.469 -0.175 0.687
C -1.173 1.524 -1.097
C 1.865 0.614 0.232
H 0.986 -1.219 -2.415
H 3.719 -0.412 3.024
H -2.187 1.781 -0.758
H 1.960 3.415 0.464
H 2.275 2.121 -1.267
H 1.122 3.557 2.003
C 1.180 -0.243 -1.972
O 2.259 2.315 3.750
H 0.612 1.101 1.936
C -0.729 0.299 -0.306
C -4.422 -4.650 -1.376
C 0.722 -0.169 -0.500
N -3.164 -2.750 -1.597
H 3.738 1.434 -0.537
C 1.150 3.000 1.065
H -5.034 -5.376 -1.892
H -0.321 4.308 0.267
C 2.665 0.124 -1.948
H -1.248 1.261 -2.154
H 3.265 -0.736 -1.641
H -0.998 2.860 0.982
C -2.905 -2.787 -0.293
H 2.429 -0.138 4.064
S 2.737 1.540 2.645
N -1.646 -0.776 -0.643
H 3.030 0.454 -2.920
N -3.930 -3.687 -2.151
C 1.454 1.536 1.390
C -2.024 -1.697 0.259
H -0.473 3.330 -1.661
C 2.730 1.212 -0.879
H -0.890 0.480 0.757
O -1.710 -1.690 1.441
H -4.610 -5.549 0.574
C -0.178 3.230 0.355
N -0.240 2.627 -0.977
O 3.995 1.834 2.030

Structure: NS(=O)(=O)[C@H]1CCNC[C@@H](NC(=O)c2cccnn2)[C@H]2CCC[C@H]21

47
C15H23N5O3S
O -1.296 1.862 -0.781
H -0.136 -0.077 1.071
H -3.169 -1.267 -2.837
H -0.720 -2.660 -0.420
C 2.825 3.884 1.290
H -3.240 0.402 -2.327
C -0.814 -0.898 0.824
H 1.397 -3.371 0.443
N 1.536 2.125 0.584
C 2.570 1.653 -0.107
N 1.078 0.080 -1.121
N -1.361 -0.265 -2.725
C 3.947 3.435 0.592
H 4.627 1.816 -0.684
H -2.839 -0.437 1.293
C 0.574 -1.256 -1.397
H -1.781 -2.465 1.930
H -0.759 -2.250 -2.757
N -1.533 1.944 1.686
H 1.873 -1.734 0.833
C -0.956 -1.763 2.083
C -2.904 -1.014 -0.752
H 0.218 -3.551 2.508
C 1.022 -2.417 0.811
C 3.821 2.269 -0.126
H 4.873 3.989 0.630
H -2.172 2.538 2.194
O -3.558 1.876 0.242
C 2.363 0.340 -0.821
H -1.198 -1.159 2.957
C -0.315 -1.257 -2.648
H 0.407 0.783 -0.837
O 3.321 -0.383 -1.049
H -3.980 -0.938 -0.583
H 0.351 -1.112 -3.502
H 1.450 -1.861 -1.637
C -0.055 -1.843 -0.124
C -2.189 -0.326 0.421
H 1.014 -2.059 2.961
N 1.658 3.247 1.293
H -0.609 2.346 1.561
H -2.662 -2.075 -0.677
H 2.852 4.788 1.881
C -2.681 -0.525 -2.198
S -2.191 1.456 0.269
H -1.039 0.648 -2.454
C 0.376 -2.517 2.207

Structure: NS(=O)(=O)[C@H]1CCNC[C@@H](NC(=O)c2cccnn2)[C@H]2CCC[C@@H]21